## Enthalpies of isomers, computed (isolated molecules, 298.15 K)

### C3H7NO3 (±0.17 kcal/mol)

| isomer | ΔH relative to the lowest isomer listed (kcal/mol) |
| --- | --- |
| CO/C(CO)=N/O | 0.0 |
| CO/C(CO)=N\O | 3.3 |

### C7H12BN3O6S3 (±0.3 kcal/mol)

| isomer | ΔH relative to the lowest isomer listed (kcal/mol) |
| --- | --- |
| CO[C@@H]1ON[C@H](B(O)O)[C@@H]1Sc1nnc(S(C)(=O)=O)s1 | 0.0 |
| CO[C@@H]1ON[C@@H](B(O)O)[C@H]1Sc1nnc(S(C)(=O)=O)s1 | 0.0 |
| CO[C@@H]1ON[C@H](B(O)O)[C@H]1Sc1nnc(S(C)(=O)=O)s1 | 0.5 |
| CO[C@@H]1ON[C@@H](B(O)O)[C@@H]1Sc1nnc(S(C)(=O)=O)s1 | 2.6 |

### C14H23BrN4O4S (±0.3 kcal/mol)

| isomer | ΔH relative to the lowest isomer listed (kcal/mol) |
| --- | --- |
| COC(=O)[C@@]1(C/N=N/[C@H]2CCCNC2)CSCO[C@]1(Br)NC(C)=O | 0.0 |
| COC(=O)[C@@]1(C/N=N/[C@@H]2CCCNC2)CSCO[C@@]1(Br)NC(C)=O | 1.4 |
| COC(=O)[C@@]1(C/N=N/[C@@H]2CCCNC2)CSCO[C@]1(Br)NC(C)=O | 3.4 |
| COC(=O)[C@@]1(C/N=N\[C@@H]2CCCNC2)CSCO[C@@]1(Br)NC(C)=O | 10.9 |

### C9H8O3 (±0.5 kcal/mol)

| isomer | ΔH relative to the lowest isomer listed (kcal/mol) |
| --- | --- |
| CC(=O)c1ccc(C(=O)O)cc1 | 0.0 |
| O=C(O)/C=C/c1cccc(O)c1 | 12.2 |
| O=C(O)[C@H]1[C@@H]2[C@@H](c3ccco3)[C@H]12 | 69.1 |
| C#C[C@@H](O)C(=O)Cc1ccco1 | 80.3 |